**Reaction energies (computed, isolated molecules, 298.15 K, machine-learned potential, ±0.03 eV)**

reaction: type, reaction enthalpy (eV), ΔG (eV), log10 K
CS(=O)(=O)Cc1ccc(Cl)cc1 + ClCl = CS(=O)(=O)Cc1ccc(Cl)c(Cl)c1 + Cl: chlorination of the aromatic ring, -1.168, -1.138, 19.2
CS(=O)(=O)Cc1ccc(Cl)cc1 + O[N+](=O)[O-] = CS(=O)(=O)Cc1ccc(Cl)c([N+](=O)[O-])c1 + O: nitration of the aromatic ring with nitric acid, -0.984, -0.919, 15.5
CS(=O)(=O)Cc1ccc(N)cc1 + O[N+](=O)[O-] = CS(=O)(=O)Cc1ccc(N)cc1[N+](=O)[O-] + O: nitration of the aromatic ring with nitric acid, -1.215, -1.129, 19.1
CS(=O)(=O)Cc1ccc(N)cc1 + C = CS(C)(=O)=O + Cc1ccc(N)cc1: exchange of groups with methane, 0.211, 0.096, -1.6